A relaxed molecule: computed positions (bohr); atoms in no particular order

atom x y z
C1 2.051 -2.395 -0.757
H2 0.883 -4.753 -3.834
H3 1.038 -3.491 0.642
O4 -5.824 0.019 0.214
H5 5.618 1.522 -5.758
H6 5.243 1.253 3.266
H7 -4.441 2.041 -2.916
C8 1.960 -3.108 -3.283
C9 3.365 0.608 2.699
C10 -4.005 1.537 -0.993
C11 -2.281 0.407 4.334
C12 -1.955 2.447 0.181
N13 -1.116 2.201 2.621
H14 -1.443 0.663 6.195
H15 -0.786 3.655 -0.984
H16 2.863 -0.959 3.940
C17 4.606 0.425 -4.364
F18 -6.763 -2.187 -3.247
H19 5.755 2.785 -1.277
F20 -7.977 -3.430 0.438
H21 -2.000 -1.556 3.749
C22 4.685 1.131 -1.836
C23 3.235 -1.697 -5.096
H24 2.042 4.382 1.908
C25 1.512 2.801 3.117
H26 3.170 -2.250 -7.060
C27 3.401 -0.265 -0.002
H28 1.657 3.441 5.073
H29 -4.297 0.756 4.467
C30 -6.139 -2.277 -0.802
F31 -4.063 -3.711 -0.635

Bonds of each atom but hydrogen, with their lengths:
C1: H3 2.046, C8 2.626, C27 2.632
O4: C10 2.659, C30 2.530
C8: C1 2.626, H2 2.042, C23 2.627
C9: H6 2.065, H16 2.061, C25 2.901, C27 2.839
C10: O4 2.659, H7 2.035, C12 2.532
C11: N13 2.740, H14 2.057, H21 2.067, H29 2.050
C12: C10 2.532, N13 2.592, H15 2.045
N13: C11 2.740, C12 2.592, C25 2.741
C17: H5 2.042, C22 2.626, C23 2.630
F18: C30 2.525
F20: C30 2.499
C22: C17 2.626, H19 2.048, C27 2.638
C23: C8 2.627, C17 2.630, H26 2.041
C25: C9 2.901, N13 2.741, H24 2.060, H28 2.063
C27: C1 2.632, C9 2.839, C22 2.638
C30: O4 2.530, F18 2.525, F20 2.499, F31 2.529
F31: C30 2.529

Double bond: C10=C12
Aromatic bonds: C1:C8, C1:C27, C8:C23, C17:C22, C17:C23, C22:C27

SMILES: CN(/C=C\OC(F)(F)F)CCc1ccccc1

Atoms in the order of the SMILES: C11, N13, C12, C10, O4, C30, F18, F31, F20, C25, C9, C27, C1, C8, C23, C17, C22